Computed positions (Å), relaxed molecules. Atoms in the order of the SMILES, hydrogens last

| atom | x (Å) | y (Å) | z (Å) |
| --- | --- | --- | --- |
| C1 | 2.274 | -1.811 | -1.170 |
| C2 | 1.394 | -1.597 | -0.191 |
| C3 | 0.515 | -0.395 | -0.096 |
| O4 | -0.841 | -0.745 | 0.236 |
| C5 | -1.440 | -1.658 | -0.696 |
| C6 | -1.532 | -1.102 | -2.089 |
| C7 | -2.378 | -0.123 | -2.428 |
| C8 | -3.318 | 0.526 | -1.448 |
| O9 | -2.645 | 1.372 | -0.530 |
| Si10 | 1.120 | 0.796 | 1.265 |
| C11 | 2.748 | 1.506 | 0.692 |
| C12 | -0.144 | 2.145 | 1.498 |
| C13 | 1.340 | -0.171 | 2.846 |
| H14 | 2.938 | -2.662 | -1.158 |
| H15 | 2.358 | -1.125 | -2.003 |
| H16 | 1.323 | -2.302 | 0.633 |
| H17 | 0.529 | 0.138 | -1.057 |
| H18 | -0.879 | -2.594 | -0.699 |
| H19 | -2.431 | -1.851 | -0.286 |
| H20 | -0.848 | -1.495 | -2.832 |
| H21 | -2.362 | 0.256 | -3.443 |
| H22 | -4.035 | 1.156 | -1.971 |
| H23 | -3.885 | -0.244 | -0.914 |
| H24 | -1.992 | 0.819 | -0.080 |
| H25 | 2.628 | 2.067 | -0.236 |
| H26 | 3.154 | 2.189 | 1.440 |
| H27 | 3.483 | 0.721 | 0.518 |
| H28 | 0.242 | 2.906 | 2.177 |
| H29 | -0.400 | 2.631 | 0.557 |
| H30 | -1.067 | 1.753 | 1.928 |
| H31 | 2.123 | -0.924 | 2.750 |
| H32 | 1.617 | 0.493 | 3.667 |
| H33 | 0.412 | -0.675 | 3.119 |

Bonds of each atom but hydrogen, with their lengths:
C1: C2 1.334, H14 1.079, H15 1.082
C2: C1 1.334, C3 1.492, H16 1.087
C3: C2 1.492, O4 1.439, Si10 1.907, H17 1.099
O4: C3 1.439, C5 1.436
C5: O4 1.436, C6 1.503, H18 1.091, H19 1.090
C6: C5 1.503, C7 1.338, H20 1.084
C7: C6 1.338, C8 1.505, H21 1.084
C8: C7 1.505, O9 1.418, H22 1.088, H23 1.095
O9: C8 1.418, H24 0.967
Si10: C3 1.907, C11 1.866, C12 1.863, C13 1.866
C11: Si10 1.866, H25 1.091, H26 1.091, H27 1.089
C12: Si10 1.863, H28 1.090, H29 1.090, H30 1.091
C13: Si10 1.866, H31 1.091, H32 1.092, H33 1.091

Double bonds: C1=C2, C6=C7

SMILES: C=C[C@@H](OC/C=C\CO)[Si](C)(C)C

---

| atom | x (Å) | y (Å) | z (Å) |
| --- | --- | --- | --- |
| N1 | 0.352 | -0.413 | 2.326 |
| C2 | 1.036 | 0.636 | 1.597 |
| C3 | 0.146 | 1.571 | 0.748 |
| C4 | -0.616 | 0.799 | -0.275 |
| S5 | -2.200 | 0.459 | -0.232 |
| O6 | 0.246 | 0.358 | -1.232 |
| C7 | -0.236 | -0.507 | -2.198 |
| N8 | -0.344 | -1.918 | -1.660 |
| O9 | -0.791 | -2.723 | -2.456 |
| O10 | 0.026 | -2.147 | -0.526 |
| H11 | -0.407 | -0.039 | 2.880 |
| H12 | -0.043 | -1.093 | 1.691 |
| H13 | 1.778 | 0.170 | 0.950 |
| H14 | 1.574 | 1.263 | 2.308 |
| H15 | -0.561 | 2.097 | 1.385 |
| H16 | 0.783 | 2.297 | 0.239 |
| H17 | -1.233 | -0.255 | -2.545 |
| H18 | 0.491 | -0.553 | -3.000 |

Bonds of each atom but hydrogen, with their lengths:
N1: C2 1.449, H11 1.011, H12 1.011
C2: N1 1.449, C3 1.545, H13 1.089, H14 1.090
C3: C2 1.545, C4 1.491, H15 1.087, H16 1.092
C4: C3 1.491, S5 1.621, O6 1.361
S5: C4 1.621
O6: C4 1.361, C7 1.383
C7: O6 1.383, N8 1.514, H17 1.085, H18 1.083
N8: C7 1.514, O9 1.217, O10 1.215
O9: N8 1.217
O10: N8 1.215

Double bonds: C4=S5, N8=O9

SMILES: NCCC(=S)OC[N+](=O)[O-]